**Calculated conformers (gas phase, atoms numbered as in the SMILES, hydrogens last, ±0.004 eV)**

C#CC[C@H](C)OB(O)/C(=N\O)c1nnoc1Cl

conformer	shape	energy above the lowest (eV)
1	C2-C3-C4-C5 60°; C3-C4-O6-B7 -79°; C4-O6-B7-O8 2°; O6-B7-O8-H25 175°; O6-B7-C9-N10 -165°; hydrogen bond O8-H···O11 1.94 Å	0.000
2	C2-C3-C4-C5 178°; C3-C4-O6-B7 58°; C4-O6-B7-O8 1°; O6-B7-O8-H25 -175°; O6-B7-C9-N10 166°; hydrogen bond O8-H···O11 1.91 Å	0.061
3	C2-C3-C4-C5 61°; C3-C4-O6-B7 -89°; C4-O6-B7-O8 -177°; O6-B7-O8-H25 178°; O6-B7-C9-N10 -81°	0.200

C#CC[C@H](C)c1c(Cl)ncc2c(OCC)c([C@H](O)C(F)F)nnc12

conformer	shape	energy above the lowest (eV)
1	C2-C3-C4-C5 -65°; C3-C4-C6-C7 -122°; C11-C12-O13-C14 69°; C12-O13-C14-C15 157°; C12-C16-C17-O18 -147°; hydrogen bond O18-H···N22 2.10 Å	0.000
2	C2-C3-C4-C5 179°; C3-C4-C6-C7 -120°; C11-C12-O13-C14 -84°; C12-O13-C14-C15 -178°; C12-C16-C17-O18 -160°; hydrogen bond O18-H···N22 2.09 Å	0.021
3	C2-C3-C4-C5 -180°; C3-C4-C6-C7 62°; C11-C12-O13-C14 -108°; C12-O13-C14-C15 78°; C12-C16-C17-O18 -124°	0.072
4	C2-C3-C4-C5 -63°; C3-C4-C6-C7 64°; C11-C12-O13-C14 -80°; C12-O13-C14-C15 175°; C12-C16-C17-O18 -150°; hydrogen bond O18-H···N22 2.10 Å	0.075
5	C2-C3-C4-C5 -64°; C3-C4-C6-C7 63°; C11-C12-O13-C14 -71°; C12-O13-C14-C15 -79°; C12-C16-C17-O18 -150°; hydrogen bond O18-H···N22 2.10 Å	0.086